**Calculated reaction thermochemistry (isolated molecules, 298.15 K, machine-learned potential, ±4 kJ/mol)**

reaction: type | heat of reaction (kJ/mol) | Gibbs energy of reaction (kJ/mol)
- O=C(NC(S)C(F)(F)F)c1ccccc1 + methane, C -> CC(F)(F)F + O=C(NCS)c1ccccc1: exchange of groups with methane | -11 | -19
- O=C(NC(S)C(F)(F)F)c1ccccc1 + nitric acid, O[N+](=O)[O-] -> O=C(NC(S)C(F)(F)F)c1ccc([N+](=O)[O-])cc1 + water, O: nitration of the aromatic ring with nitric acid | -120 | -113
- O=C(NC(S)C(F)(F)F)c1ccccc1 + methane, C -> CC(S)NC(=O)c1ccccc1 + fluoroform, FC(F)F: exchange of groups with methane | 10 | 3
- O=C(NC(S)C(F)(F)F)c1ccccc1 + chlorine, ClCl -> O=C(NC(S)C(F)(F)F)c1ccc(Cl)cc1 + hydrogen chloride, Cl: chlorination of the aromatic ring | -121 | -119
- O=C(NC(S)C(F)(F)F)c1ccccc1 + chlorine, ClCl -> O=C(NC(S)(Cl)C(F)(F)F)c1ccccc1 + hydrogen chloride, Cl: chlorination of a saturated carbon | -88 | -83
- O=C(NC(S)C(F)(F)F)c1ccccc1 + water, O -> NC(S)C(F)(F)F + benzoic acid, O=C(O)c1ccccc1: hydrolysis of the C(=O)-N bond | 12 | 5
- O=C(NC(S)C(F)(F)F)c1ccccc1 + nitric acid, O[N+](=O)[O-] -> O=C(NC(S)C(F)(F)F)c1ccccc1[N+](=O)[O-] + water, O: nitration of the aromatic ring with nitric acid | -104 | -97
- O=C(NC(S)C(F)(F)F)c1ccccc1 + chlorine, ClCl -> O=C(NC(S)C(F)(F)F)c1ccccc1Cl + hydrogen chloride, Cl: chlorination of the aromatic ring | -111 | -108
- OCc1cnnc2c(F)ccc(O)c12 + chlorine, ClCl -> OCc1cnnc2c(F)c(Cl)cc(O)c12 + hydrogen chloride, Cl: chlorination of the aromatic ring | -106 | -104
- OCc1cnnc2c(F)ccc(O)c12 -> O=Cc1cnnc2c(F)ccc(O)c12 + hydrogen, [H][H]: loss of hydrogen from the alcohol | 74 | 36
- OCc1cnnc2c(F)ccc(O)c12 + chlorine, ClCl -> Oc1ccc(F)c2nncc(C(O)Cl)c12 + hydrogen chloride, Cl: chlorination of a saturated carbon | -118 | -117
- OCc1cnnc2c(F)ccc(O)c12 + chlorine, ClCl -> OCc1c(Cl)nnc2c(F)ccc(O)c12 + hydrogen chloride, Cl: chlorination of the aromatic ring | -110 | -108
- OCc1cnnc2c(F)ccc(O)c12 + nitric acid, O[N+](=O)[O-] -> O=[N+]([O-])c1cc(O)c2c(CO)cnnc2c1F + water, O: nitration of the aromatic ring with nitric acid | -87 | -82
- OCc1cnnc2c(F)ccc(O)c12 + methane, C -> methanol, CO + Cc1cnnc2c(F)ccc(O)c12: exchange of groups with methane | 30 | 18
- OCc1cnnc2c(F)ccc(O)c12 + nitric acid, O[N+](=O)[O-] -> O=[N+]([O-])c1nnc2c(F)ccc(O)c2c1CO + water, O: nitration of the aromatic ring with nitric acid | -91 | -87